Enthalpies of homolysis of CCC(=N)OCS, computed (gas phase, 298.15 K, from a machine-learned potential, ±0.4 kcal/mol):

bond: radicals formed | enthalpy of homolysis (kcal/mol)
- C-C: [CH3] + [CH2]C(=N)OCS | 83.8
- C-C: [CH2]C + N=[C]OCS | 94.6
- C-O: CC[C]=N + [O]CS | 97.7
- C-O: CCC(=N)[O] + [CH2]S | 74.0
- C-S: [CH2]OC(=N)CC + [SH] | 75.1
- C-H: [CH2]CC(=N)OCS + [H] | 102.1
- C-H: C[CH]C(=N)OCS + [H] | 92.1
- N-H: CCC(=[N])OCS + [H] | 98.5
- C-H: CCC(=N)O[CH]S + [H] | 97.2
- S-H: CCC(=N)OC[S] + [H] | 87.7